Distorted molecules: calculated positions (Å) and forces (eV/Å, ±0.009); atoms in the order of the SMILES, hydrogens last

COCc1ccc(S)cc1

Energy above the relaxed shape: 0.176 eV

atom x y z Fx Fy Fz
C1 1.836 -0.289 2.208 -0.423 0.736 0.798
O2 0.741 -1.161 2.274 -0.409 -0.271 -0.013
C3 -0.471 -0.533 1.917 0.298 0.690 -0.323
C4 -0.526 -0.146 0.463 0.129 0.275 -0.879
C5 -0.199 -1.076 -0.542 0.103 -0.980 1.532
C6 -0.224 -0.758 -1.871 -0.042 0.788 -0.526
C7 -0.577 0.525 -2.275 -0.722 0.501 0.362
S8 -0.649 1.009 -3.979 -0.270 1.253 0.717
C9 -0.969 1.463 -1.293 0.924 -0.426 -0.946
C10 -0.877 1.151 0.045 -0.029 -0.613 1.001
H11 1.674 0.584 2.887 0.122 -0.387 -0.598
H12 2.070 0.027 1.206 -0.177 0.365 -0.520
H13 2.678 -0.829 2.561 0.735 -0.526 0.438
H14 -1.269 -1.218 2.120 -0.289 -0.575 0.261
H15 -0.643 0.365 2.527 0.102 -0.075 0.007
H16 0.096 -2.105 -0.254 -0.220 0.800 -0.096
H17 0.049 -1.461 -2.619 0.194 -0.617 -0.347
H18 -0.365 -0.138 -4.506 0.297 -1.165 -0.382
H19 -1.183 2.466 -1.589 -0.308 0.468 -0.173
H20 -1.083 1.912 0.803 -0.016 -0.242 -0.313

N=C(CF)Cc1ccc(Cl)cc1

Energy above the relaxed shape: 1.497 eV

atom x y z Fx Fy Fz
N1 0.976 1.493 2.494 -0.003 -0.015 -0.016
C2 0.914 1.445 1.227 0.046 0.001 0.039
C3 2.113 1.328 0.323 0.048 0.025 0.020
F4 3.278 1.279 1.059 -0.044 -0.003 -0.013
C5 -0.419 1.472 0.528 -0.032 0.017 -0.010
C6 -0.730 0.139 -0.112 -0.004 -0.043 0.040
C7 -0.871 -0.995 0.689 0.015 0.183 -0.196
C8 -1.127 -2.238 0.126 -0.213 -1.173 -0.317
C9 -1.239 -2.346 -1.254 -0.253 -1.259 -0.597
Cl10 -1.639 -4.360 -2.177 0.660 3.336 1.525
C11 -1.107 -1.235 -2.072 -0.216 -1.028 -0.647
C12 -0.852 0.005 -1.492 0.011 -0.009 0.220
H13 1.951 1.444 2.792 -0.018 0.007 -0.002
H14 2.168 2.190 -0.344 -0.003 0.004 -0.002
H15 2.046 0.421 -0.277 0.007 -0.021 -0.021
H16 -0.421 2.252 -0.236 -0.003 -0.006 -0.003
H17 -1.169 1.725 1.276 0.003 -0.011 -0.017
H18 -0.774 -0.903 1.763 -0.004 -0.056 0.009
H19 -1.235 -3.117 0.746 0.007 0.045 0.033
H20 -1.200 -1.338 -3.143 0.007 0.051 -0.004
H21 -0.750 0.874 -2.127 -0.010 -0.046 -0.043

O=C(O)C[SiH2]CCl

Energy above the relaxed shape: 3.235 eV

atom x y z Fx Fy Fz
O1 -1.419 1.460 0.216 -4.141 2.665 -5.727
C2 -0.912 0.930 1.087 7.381 0.019 0.420
O3 -1.373 0.716 2.211 -2.567 -1.956 5.687
C4 0.632 0.679 1.015 -3.337 3.271 -5.748
Si5 0.727 -0.741 -0.100 3.560 -3.065 0.418
C6 0.278 -0.634 -1.828 -6.555 2.897 2.335
Cl7 0.351 -1.882 -2.851 0.406 -4.285 -2.410
H8 -2.332 0.834 2.241 -0.006 0.192 -0.122
H9 1.025 0.455 1.879 2.345 -0.835 4.562
H10 1.050 1.626 0.432 -0.650 -2.009 1.607
H11 0.192 -2.004 0.510 -0.363 0.566 -0.134
H12 2.230 -1.151 -0.249 -0.898 0.422 0.357
H13 -1.084 -0.263 -1.711 3.574 -0.937 -0.297
H14 0.591 0.150 -2.382 1.250 3.056 -0.948